Computed conformers of CC(=O)/C=C/C(=O)OCCO (gas phase, atoms numbered as in the SMILES, hydrogens last, machine-learned potential, ±0.1 kcal/mol)

conformer  shape                                                                                                                       ΔE (kcal/mol)
1          C1-C2-C4-C5 -179°; C4-C5-C6-O7 1°; C5-C6-O8-C9 175°; C6-O8-C9-C10 73°; O8-C9-C10-O11 -93°; hydrogen bond O11-H···O7 1.93 Å  0.00
2          C1-C2-C4-C5 0°; C4-C5-C6-O7 0°; C5-C6-O8-C9 -176°; C6-O8-C9-C10 -72°; O8-C9-C10-O11 95°; hydrogen bond O11-H···O7 1.93 Å    0.05
3          C1-C2-C4-C5 -179°; C4-C5-C6-O7 2°; C5-C6-O8-C9 180°; C6-O8-C9-C10 -177°; O8-C9-C10-O11 64°                                  0.14
4          C1-C2-C4-C5 1°; C4-C5-C6-O7 1°; C5-C6-O8-C9 -180°; C6-O8-C9-C10 -179°; O8-C9-C10-O11 -64°                                   0.28
5          C1-C2-C4-C5 0°; C4-C5-C6-O7 -2°; C5-C6-O8-C9 179°; C6-O8-C9-C10 86°; O8-C9-C10-O11 63°                                      0.59